One bond to hydrogen stretched or pressed: calculated positions (Å) and forces (eV/Å, ±0.009); atoms in the order of the SMILES, hydrogens last

molecule,bond,relaxed length (Å),length (Å),"force on H, away from its neighbour (eV/Å)",energy above the relaxed shape (eV)
CP(C)[C@@H]1[C@@H]2[C@H](Cl)[C@@H]21,C1–H10,1.089,1.308,-3.970,0.531

## CP(C)[C@@H]1[C@@H]2[C@H](Cl)[C@@H]21

C1: at (2.104, 0.373, 0.856); force (2.816, -1.765, 0.749)
P2: at (0.769, -0.825, 0.447); force (0.110, -0.118, 0.032)
C3: at (1.389, -1.380, -1.194); force (-0.018, 0.001, -0.024)
C4: at (-0.424, 0.422, -0.207); force (0.037, 0.023, 0.025)
C5: at (-1.485, 1.131, 0.579); force (0.010, 0.025, -0.014)
C6: at (-2.473, 0.060, 0.790); force (0.007, -0.019, 0.035)
Cl7: at (-2.237, -1.325, 1.891); force (-0.009, 0.000, -0.006)
C8: at (-1.863, 0.178, -0.545); force (0.005, -0.010, -0.005)
H9: at (2.310, 1.057, 0.029); force (0.182, -0.083, 0.029)
H10: at (3.198, -0.282, 1.146); force (-3.307, 2.012, -0.880)
H11: at (1.815, 0.951, 1.733); force (0.171, -0.092, 0.061)
H12: at (0.619, -1.971, -1.689); force (0.010, 0.006, 0.009)
H13: at (2.264, -2.014, -1.055); force (-0.003, 0.009, 0.009)
H14: at (1.661, -0.539, -1.836); force (0.002, -0.011, 0.008)
H15: at (0.062, 1.081, -0.930); force (0.000, 0.016, -0.017)
H16: at (-1.656, 2.192, 0.634); force (-0.007, -0.001, 0.001)
H17: at (-3.503, 0.374, 0.871); force (-0.006, 0.003, -0.004)
H18: at (-2.365, 0.406, -1.469); force (0.000, 0.003, -0.009)